Electron affinities of radicals (calculated, isolated molecules, 298.15 K, from a machine-learned potential, ±0.5 kcal/mol):

radical,anion,electron affinity (kcal/mol)
C[N]c1cccs1,C[N-]c1cccs1,32.7
C[N]c1cccnn1,C[N-]c1cccnn1,50.7
C[N]c1ccnc(Br)c1,C[N-]c1ccnc(Br)c1,59.6